Conformers of C=CCCOC(=O)C=C, calculated (gas phase, atoms numbered as in the SMILES, hydrogens last, ±0.1 kcal/mol)

{"conformer": "1", "shape": "C1-C2-C3-C4 -114°; C2-C3-C4-O5 -180°; C3-C4-O5-C6 82°; C4-O5-C6-O7 1°; O5-C6-C8-C9 -180°", "delta_e_kcal_per_mol": 0.00}
{"conformer": "2", "shape": "C1-C2-C3-C4 119°; C2-C3-C4-O5 -58°; C3-C4-O5-C6 -80°; C4-O5-C6-O7 -1°; O5-C6-C8-C9 178°", "delta_e_kcal_per_mol": 0.11}
{"conformer": "3", "shape": "C1-C2-C3-C4 116°; C2-C3-C4-O5 173°; C3-C4-O5-C6 83°; C4-O5-C6-O7 1°; O5-C6-C8-C9 -179°", "delta_e_kcal_per_mol": 0.12}
{"conformer": "4", "shape": "C1-C2-C3-C4 -120°; C2-C3-C4-O5 -64°; C3-C4-O5-C6 179°; C4-O5-C6-O7 0°; O5-C6-C8-C9 -180°", "delta_e_kcal_per_mol": 0.17}
{"conformer": "5", "shape": "C1-C2-C3-C4 118°; C2-C3-C4-O5 178°; C3-C4-O5-C6 -179°; C4-O5-C6-O7 1°; O5-C6-C8-C9 180°", "delta_e_kcal_per_mol": 0.24}